# Vibrations, computed (gas phase, harmonic)

## CC(=O)[C@@H]1CCC(=O)[C@@H](F)C1, C8H11FO2

Vibrational wavenumbers, cm⁻¹: 44, 75, 114, 120, 153, 240, 274, 300, 316, 356, 397, 438, 510, 591, 607, 662, 701, 758, 806, 875, 890, 950, 965, 986, 1024, 1063, 1094, 1117, 1132, 1150, 1165, 1203, 1233, 1261, 1302, 1335, 1351, 1357, 1372, 1391, 1417, 1421, 1473, 1480, 1486, 1492, 1505, 1768, 1798, 3038, 3044, 3045, 3048, 3054, 3084, 3092, 3108, 3116, 3129, 3165
Zero-point energy: 4.925 eV
Entropy at 298.15 K (vibrations below 60 cm^-1 counted as 60): 425.5 J/(mol K)
Rotational constants (GHz): 1.978, 0.794, 0.676

## C[C@@H](C=O)/C=C/CCO, C7H12O2

Vibrational wavenumbers, cm⁻¹: 49, 81, 107, 120, 151, 215, 232, 282, 299, 365, 440, 460, 515, 539, 653, 810, 863, 875, 912, 926, 945, 994, 1012, 1084, 1096, 1102, 1147, 1181, 1218, 1238, 1286, 1302, 1331, 1344, 1374, 1394, 1410, 1421, 1432, 1484, 1504, 1512, 1516, 1723, 1768, 2928, 3000, 3013, 3040, 3044, 3097, 3102, 3114, 3129, 3133, 3140, 3745
Zero-point energy: 4.910 eV
Entropy at 298.15 K (vibrations below 60 cm^-1 counted as 60): 418.8 J/(mol K)
Rotational constants (GHz): 2.642, 0.976, 0.773

## C=CC[C@@H]1COC(=O)[C@@H]1C1CCC1, C11H16O2

Vibrational wavenumbers, cm⁻¹: 51, 65, 76, 99, 114, 130, 170, 201, 266, 300, 315, 390, 420, 439, 542, 592, 636, 673, 713, 747, 789, 810, 864, 890, 914, 927, 938, 944, 959, 967, 981, 1008, 1020, 1023, 1062, 1068, 1108, 1116, 1165, 1185, 1205, 1209, 1231, 1244, 1248, 1259, 1260, 1265, 1274, 1290, 1309, 1314, 1326, 1345, 1391, 1399, 1419, 1460, 1483, 1490, 1491, 1518, 1528, 1694, 1842, 3003, 3031, 3046, 3054, 3058, 3068, 3070, 3071, 3084, 3106, 3128, 3136, 3137, 3144, 3145, 3235
Zero-point energy: 6.862 eV
Entropy at 298.15 K (vibrations below 60 cm^-1 counted as 60): 468.6 J/(mol K)
Rotational constants (GHz): 1.157, 0.565, 0.426